Reaction thermochemistry (computed, gas phase, 298.15 K, ±0.03 eV)

reaction,type,reaction enthalpy (eV),Gibbs energy of reaction (eV),log10 K
COC(=O)CC(C)(C)C(F)(F)F + ClCl = CC(C)(CC(=O)OCCl)C(F)(F)F + Cl,chlorination of a saturated carbon,-1.218,-1.176,19.9
COC(=O)CC(C)(C)C(F)(F)F + O = CC(C)(CC(=O)O)C(F)(F)F + CO,hydrolysis of the C(=O)-O bond,0.217,0.162,-2.7
COC(=O)CC(C)(C)C(F)(F)F + C = CC(C)(C)C(F)(F)F + COC(C)=O,exchange of groups with methane,0.020,-0.087,1.5
COC(=O)CC(C)(C)C(F)(F)F + ClCl = COC(=O)C(Cl)C(C)(C)C(F)(F)F + Cl,chlorination of a saturated carbon,-1.012,-0.971,16.4